**Spiral of single atoms of N, N28, calculated**

Start (Å):
N -1.13 0.06 0.07
N -1.03 -1.30 -0.02
N 0.16 -1.85 0.05
N 1.40 -1.61 -0.01
N 2.30 -0.72 0.04
N 2.46 0.59 -0.08
N 1.95 1.74 0.01
N 1.16 2.72 -0.03
N 0.05 3.15 -0.09
N -1.19 2.98 -0.03
N -2.49 2.39 -0.02
N -3.15 1.46 -0.01
N -3.70 0.35 0.00
N -3.74 -1.06 -0.00
N -3.27 -2.13 -0.01
N -2.50 -3.18 -0.00
N -1.40 -3.96 -0.04
N -0.18 -4.24 -0.03
N 1.08 -4.37 -0.05
N 2.33 -3.80 -0.09
N 3.46 -3.26 0.03
N 4.20 -2.24 -0.02
N 4.68 -1.12 0.06
N 4.93 0.25 0.05
N 4.78 1.48 0.02
N 4.32 2.70 -0.09
N 3.70 3.70 -0.10
N 2.82 4.62 0.04

Relaxed: 2 N6, 2 N3 and 5 N2
Energy released: 50.2 eV, ±2%

Relaxed positions (Å):
N (-1.22, -0.03, -0.24); N (-2.07, 0.66, -0.16); N (0.12, -3.15, 0.12); N (0.97, -2.25, -0.04); N (1.62, -1.34, -0.15); N (2.86, 1.80, -0.53); N (2.08, 1.67, 0.43); N (1.40, 1.40, 1.30); N (-0.63, 3.77, 0.01); N (-0.71, 4.67, 0.63); N (-4.05, 3.21, 0.58); N (-4.73, 2.25, 0.47); N (-5.40, 1.29, 0.37); N (-3.88, -2.02, 0.10); N (-3.38, -3.04, 0.43); N (-2.87, -4.05, 0.76); N (-0.66, -6.25, 0.28); N (-0.04, -5.33, 0.07); N (0.75, -4.41, -0.22); N (3.85, -3.85, 0.60); N (4.44, -4.78, 0.58); N (4.85, -0.90, -1.59); N (5.08, -0.78, -0.52); N (5.93, 2.55, 0.36); N (6.48, 2.17, 1.23); N (4.50, 3.57, -2.60); N (3.77, 3.32, -1.77); N (2.93, 3.21, -0.86)

Heated to 2200 K, 1.5 ps at each temperature: 2 N3 and 11 N2 (nitrogen)

---

**Table of single atoms of F and Li, Li10F12**

Start (Å):
Li (-3.75, -2.41, 0.02); Li (-1.99, -2.40, -0.03); F (-0.26, -2.40, 0.01); F (1.55, -2.33, -0.07); Li (3.32, -2.39, 0.02); F (3.65, -1.03, -0.07); Li (3.51, 0.77, 0.07); F (3.62, 2.40, -0.10); Li (1.84, 2.35, -0.06); F (0.22, 2.42, -0.03); Li (-1.53, 2.51, 0.03); F (-3.32, 2.46, -0.01); F (-3.72, 1.06, 0.05); F (-3.70, -0.71, -0.05); Li (-3.55, -2.43, -1.75); Li (-3.63, -2.40, -3.63); Li (-3.70, 2.41, -1.79); F (-3.69, 2.51, -3.66); F (3.59, -2.44, -1.68); F (3.58, -2.46, -3.62); F (3.72, 2.45, -1.81); Li (3.73, 2.40, -3.70)

Relaxed: Li10F12
Energy released: 3485 kJ/mol, ±2%

Heated to 2200 K, 1.5 ps at each temperature: Li10F10 and 2 F